Enthalpies of isomers, calculated (gas phase, 298.15 K)

**C5H7BrO (±0.7 kJ/mol)**

isomer,ΔH relative to the lowest isomer listed (kJ/mol)
C=CC[C@@H]1O[C@@H]1Br,0
C=CC[C@@H]1O[C@H]1Br,0

**C5H9BrN2SSi (±1.9 kJ/mol)**

isomer,ΔH relative to the lowest isomer listed (kJ/mol)
C[Si](C)(C)c1nsc(Br)n1,9
C[Si](C)(C)c1nc(Br)ns1,0

**C11H16O2S (±3 kJ/mol)**

isomer,ΔH relative to the lowest isomer listed (kJ/mol)
C=CCCC(OC)(OC)c1cccs1,151
C=CCC(Cc1cccs1)(OC)OC,147
COC(Cc1ccccc1)(OC)SC,86
COC(CSC)(OC)c1ccccc1,81
CC(C)[C@@H](O)CC(=O)Cc1cccs1,16
CS(=O)(=O)CCCCc1ccccc1,16
CC(C)CC(=O)C[C@@H](O)c1cccs1,15
CSC[C@@H](O)[C@@H](O)c1ccc(C)cc1,0

**C7H13NOS2 (±2 kJ/mol)**

isomer,ΔH relative to the lowest isomer listed (kJ/mol)
C1CSCN[C@@H]2OCS[C@@H]2C1,34
C1C[C@@H]2NCSC[C@H]2SCO1,29
OCC[C@@H]1C[C@H]2SNC[C@H]2S1,0

**C17H24N2O2 (±1.3 kJ/mol)**

isomer,ΔH relative to the lowest isomer listed (kJ/mol)
NC[C@@H]1CCCCC[C@H](C(=O)c2ccccc2)[C@@H]1/C=N/O,10
NC[C@@H]1CCCCC[C@@H](C(=O)c2ccccc2)[C@@H]1/C=N/O,4
NC[C@@H]1CCCCC[C@@H](C(=O)c2ccccc2)[C@@H]1/C=N\O,1
NC[C@@H]1CCCCC[C@@H](C(=O)c2ccccc2)[C@H]1/C=N\O,0

**C12H12N2O3 (±1.1 kJ/mol)**

isomer,ΔH relative to the lowest isomer listed (kJ/mol)
COC/C=N/OC(=O)Cc1ccc(C#N)cc1,2
COC/C=N\OC(=O)Cc1ccc(C#N)cc1,0